**Isomers of C5H10O5S2 (calculated, gas phase, 298.15 K, machine-learned potential, ±0.5 kcal/mol)**

isomer: enthalpy above the lowest of these (kcal/mol)
C[S@](=O)C[C@H](C(=O)O)S(C)(=O)=O: 0.0
CS[C@H](O)C(=O)OCS(C)(=O)=O: 1.1
C[S@](=O)COC(=O)CS(C)(=O)=O: 11.1
C[S@@](=O)COC(=O)OC[S@](C)=O: 25.5
CS(=O)(=O)C[C@H](C=O)S(C)(=O)=O: 10.6